# Acidities (computed, isolated molecules, 298.15 K, ±2 kJ/mol)

## FC(F)(F)c1c[nH]c(Cl)n1

ion formed	atom	deprotonation enthalpy (kJ/mol)
FC(F)(F)c1c[n-]c(Cl)n1	N	1363.3

## CC(=CP(C)C)B(O)O

ion formed	atom	deprotonation enthalpy (kJ/mol)
CC(=CP(C)C)B([O-])O	O	1506.9

## N#CCC(O)C=Cc1cccs1

ion formed	atom	deprotonation enthalpy (kJ/mol)
N#CCC([O-])C=Cc1cccs1	O	1476.0
N#C[CH-]C(O)C=Cc1cccs1	C	1501.6

## CCC(=O)c1cccc(C(C)=O)c1

ion formed	atom	deprotonation enthalpy (kJ/mol)
C[CH-]C(=O)c1cccc(C(C)=O)c1	C	1487.9
[CH2-]C(=O)c1cccc(C(=O)CC)c1	C	1492.2

## CS(=O)(=O)c1ccc(C(N)=O)c(NS(=O)(=O)c2ccsc2NN)c1

ion formed	atom	deprotonation enthalpy (kJ/mol)
CS(=O)(=O)c1ccc(C(N)=O)c([N-]S(=O)(=O)c2ccsc2NN)c1	N	1316.4
CS(=O)(=O)c1ccc(C([NH-])=O)c(NS(=O)(=O)c2ccsc2NN)c1	N	1404.8
CS(=O)(=O)c1ccc(C(N)=O)c(NS(=O)(=O)c2ccsc2[N-]N)c1	N	1407.8
[CH2-]S(=O)(=O)c1ccc(C(N)=O)c(NS(=O)(=O)c2ccsc2NN)c1	C	1454.9
CS(=O)(=O)c1ccc(C(N)=O)c(NS(=O)(=O)c2ccsc2N[NH-])c1	N	1468.9

## C#Cc1oc(-c2ccccc2)cc1OC(C)=O

ion formed	atom	deprotonation enthalpy (kJ/mol)
C#Cc1oc(-c2ccccc2)cc1OC([CH2-])=O	C	1492.3
[C-]#Cc1oc(-c2ccccc2)cc1OC(C)=O	C	1504.5

## FC(S)CBr

ion formed	atom	deprotonation enthalpy (kJ/mol)
FC([S-])CBr	S	1394.9

## OCc1cccc(C(F)F)c1

ion formed	atom	deprotonation enthalpy (kJ/mol)
[O-]Cc1cccc(C(F)F)c1	O	1525.3

## C#CC1CCC(S)CC1

ion formed	atom	deprotonation enthalpy (kJ/mol)
C#CC1CCC([S-])CC1	S	1464.1
[C-]#CC1CCC(S)CC1	C	1568.2

## CC(=O)OC(=O)CCC(=O)C(C)(C)C

ion formed	atom	deprotonation enthalpy (kJ/mol)
CC(=O)OC(=O)[CH-]CC(=O)C(C)(C)C	C	1453.2
CC(=O)OC(=O)C[CH-]C(=O)C(C)(C)C	C	1463.6
[CH2-]C(=O)OC(=O)CCC(=O)C(C)(C)C	C	1472.8

## CCc1nc2ccc(C#N)cc2[nH]1

ion formed	atom	deprotonation enthalpy (kJ/mol)
CCc1nc2ccc(C#N)cc2[n-]1	N	1375.2

## CC(C)(C)c1nc2ccc(CO)cc2[nH]1

ion formed	atom	deprotonation enthalpy (kJ/mol)
CC(C)(C)c1nc2ccc(CO)cc2[n-]1	N	1406.9
CC(C)(C)c1nc2ccc(C[O-])cc2[nH]1	O	1539.8